# Calculated heats of reaction (isolated molecules, 298.15 K, ±1.8 to 5 kJ/mol)

| reaction | type | heat of reaction (kJ/mol) | ΔG (kJ/mol) |
| --- | --- | --- | --- |
| OCC(O)CCl + hydrogen chloride, Cl ⇌ OCC(Cl)CCl + water, O | reverse of the exchange of chlorine for hydroxyl | -13.2 | -15.9 |
| OCC(Cl)CO + hydrogen chloride, Cl ⇌ OCC(Cl)CCl + water, O | reverse of the exchange of chlorine for hydroxyl | -21.1 | -23.3 |
| OC(Cl)C(Cl)CCl + hydrogen chloride, Cl ⇌ OCC(Cl)CCl + chlorine, ClCl | reverse of the chlorination of a saturated carbon | 132.6 | 129.3 |
| chloroethane, CCCl + OCCCl ⇌ OCC(Cl)CCl + methane, C | reverse of the exchange of groups with methane | -18.6 | -9.1 |
| CC(Cl)CCl + methanol, CO ⇌ OCC(Cl)CCl + methane, C | reverse of the exchange of groups with methane | -25.1 | -15.8 |
| C=C(Cl)CO + hydrogen chloride, Cl ⇌ OCC(Cl)CCl | reverse of the loss of hydrogen chloride | -65.0 | -19.8 |
| C=C(Cl)CCl + water, O ⇌ OCC(Cl)CCl | reverse of the loss of water | -45.4 | 2.0 |
| OCC(Cl)(Cl)CCl + hydrogen chloride, Cl ⇌ OCC(Cl)CCl + chlorine, ClCl | reverse of the chlorination of a saturated carbon | 112.4 | 108.4 |
| CC(=O)OC(F)(Cl)Cl + hydrogen chloride, Cl ⇌ CC(=O)OC(F)Cl + chlorine, ClCl | reverse of the chlorination of a saturated carbon | 93.1 | 88.2 |
| O=C(CCl)OC(F)Cl + hydrogen chloride, Cl ⇌ CC(=O)OC(F)Cl + chlorine, ClCl | reverse of the chlorination of a saturated carbon | 91.5 | 88.4 |
| acetic acid, CC(=O)O + OC(F)Cl ⇌ CC(=O)OC(F)Cl + water, O | reverse of the hydrolysis of the C(=O)-O bond | 16.2 | 21.2 |
| CC(=O)OC(O)F + hydrogen chloride, Cl ⇌ CC(=O)OC(F)Cl + water, O | reverse of the exchange of chlorine for hydroxyl | 37.9 | 32.8 |
| ethane, CC + O=COC(F)Cl ⇌ CC(=O)OC(F)Cl + methane, C | reverse of the exchange of groups with methane | -46.8 | -45.7 |
| C#Cc1cccc2ccc(C(C)Cl)cc12 + hydrogen chloride, Cl ⇌ C#Cc1cccc2ccc(CC)cc12 + chlorine, ClCl | reverse of the chlorination of a saturated carbon | 127.0 | 123.2 |
| C#Cc1cccc2c([N+](=O)[O-])cc(CC)cc12 + water, O ⇌ C#Cc1cccc2ccc(CC)cc12 + nitric acid, O[N+](=O)[O-] | reverse of the nitration of the aromatic ring with nitric acid | 112.4 | 106.4 |
| C#Cc1c([N+](=O)[O-])ccc2ccc(CC)cc12 + water, O ⇌ C#Cc1cccc2ccc(CC)cc12 + nitric acid, O[N+](=O)[O-] | reverse of the nitration of the aromatic ring with nitric acid | 107.5 | 101.4 |
| C#Cc1cc(Cl)cc2ccc(CC)cc12 + hydrogen chloride, Cl ⇌ C#Cc1cccc2ccc(CC)cc12 + chlorine, ClCl | reverse of the chlorination of the aromatic ring | 121.7 | 119.6 |
| acetylene, C#C + CCc1ccc2cccc(C)c2c1 ⇌ C#Cc1cccc2ccc(CC)cc12 + methane, C | reverse of the exchange of groups with methane | -36.2 | -36.1 |
| C=Cc1cccc2ccc(CC)cc12 ⇌ C#Cc1cccc2ccc(CC)cc12 + hydrogen, [H][H] | reverse of the hydrogenation of the C#C bond to C=C | 162.3 | 125.0 |
| C#Cc1cccc2ccc(CCCl)cc12 + hydrogen chloride, Cl ⇌ C#Cc1cccc2ccc(CC)cc12 + chlorine, ClCl | reverse of the chlorination of a saturated carbon | 120.2 | 117.8 |
| C#Cc1cccc2cc(Cl)c(CC)cc12 + hydrogen chloride, Cl ⇌ C#Cc1cccc2ccc(CC)cc12 + chlorine, ClCl | reverse of the chlorination of the aromatic ring | 124.2 | 120.7 |
| Nc1nonc1Cc1nc2ncc3c(c2o1)CCC(Cl)C3 + hydrogen chloride, Cl ⇌ Nc1nonc1Cc1nc2ncc3c(c2o1)CCCC3 + chlorine, ClCl | reverse of the chlorination of a saturated carbon | 130.0 | 126.1 |
| Nc1nonc1Cc1nc2ncc3c(c2o1)C(Cl)CCC3 + hydrogen chloride, Cl ⇌ Nc1nonc1Cc1nc2ncc3c(c2o1)CCCC3 + chlorine, ClCl | reverse of the chlorination of a saturated carbon | 121.2 | 117.8 |
| Cc1nc2ncc3c(c2o1)CCCC3 + Cc1nonc1N ⇌ Nc1nonc1Cc1nc2ncc3c(c2o1)CCCC3 + methane, C | reverse of the exchange of groups with methane | -15.0 | 1.4 |
| Nc1nonc1Cc1nc2nc(Cl)c3c(c2o1)CCCC3 + hydrogen chloride, Cl ⇌ Nc1nonc1Cc1nc2ncc3c(c2o1)CCCC3 + chlorine, ClCl | reverse of the chlorination of the aromatic ring | 126.9 | 124.1 |
| Nc1nonc1Cc1nc2nc([N+](=O)[O-])c3c(c2o1)CCCC3 + water, O ⇌ Nc1nonc1Cc1nc2ncc3c(c2o1)CCCC3 + nitric acid, O[N+](=O)[O-] | reverse of the nitration of the aromatic ring with nitric acid | 111.0 | 105.1 |
| CSC(O)C(O)CCl + hydrogen chloride, Cl ⇌ CSC(O)C(C)O + chlorine, ClCl | reverse of the chlorination of a saturated carbon | 113.9 | 112.5 |
| CC(O)C(O)SCCl + hydrogen chloride, Cl ⇌ CSC(O)C(C)O + chlorine, ClCl | reverse of the chlorination of a saturated carbon | 114.5 | 111.4 |
| ethanol, CCO + CSC(C)O ⇌ CSC(O)C(C)O + methane, C | reverse of the exchange of groups with methane | -32.7 | -21.5 |
| C=CC(O)SC + water, O ⇌ CSC(O)C(C)O | reverse of the loss of water | -59.8 | -11.6 |
| CSC(O)C(C)=O + hydrogen, [H][H] ⇌ CSC(O)C(C)O | reverse of the loss of hydrogen from the alcohol | -61.2 | -22.2 |
| CSC(=O)C(C)O + hydrogen, [H][H] ⇌ CSC(O)C(C)O | reverse of the loss of hydrogen from the alcohol | -37.4 | 0.2 |
| CC=C(O)SC + water, O ⇌ CSC(O)C(C)O | reverse of the loss of water | -40.7 | 10.0 |
| CC(O)C(O)S(C)=O + water, O ⇌ CSC(O)C(C)O + hydrogen peroxide, OO | reverse of the oxidation of the sulfur atom with hydrogen peroxide | 227.1 | 217.2 |
| NCc1cc(Cl)c(CN)[nH]1 + hydrogen chloride, Cl ⇌ NCc1ccc(CN)[nH]1 + chlorine, ClCl | reverse of the chlorination of the aromatic ring | 119.6 | 119.8 |
| NCc1cc([N+](=O)[O-])c(CN)[nH]1 + water, O ⇌ NCc1ccc(CN)[nH]1 + nitric acid, O[N+](=O)[O-] | reverse of the nitration of the aromatic ring with nitric acid | 141.8 | 137.0 |
| NCc1ccc(C(N)Cl)[nH]1 + hydrogen chloride, Cl ⇌ NCc1ccc(CN)[nH]1 + chlorine, ClCl | reverse of the chlorination of a saturated carbon | 142.6 | 140.3 |
| methylamine, CN + Cc1ccc(CN)[nH]1 ⇌ NCc1ccc(CN)[nH]1 + methane, C | reverse of the exchange of groups with methane | -21.4 | -10.7 |
| CC(=O)Nc1nc(-c2ccccc2)[nH]c1Cl + hydrogen chloride, Cl ⇌ CC(=O)Nc1c[nH]c(-c2ccccc2)n1 + chlorine, ClCl | reverse of the chlorination of the aromatic ring | 90.1 | 88.9 |
| acetic acid, CC(=O)O + Nc1c[nH]c(-c2ccccc2)n1 ⇌ CC(=O)Nc1c[nH]c(-c2ccccc2)n1 + water, O | reverse of the hydrolysis of the C(=O)-N bond | -24.1 | -16.7 |
| CC(=O)Nc1c[nH]c(-c2ccc([N+](=O)[O-])cc2)n1 + water, O ⇌ CC(=O)Nc1c[nH]c(-c2ccccc2)n1 + nitric acid, O[N+](=O)[O-] | reverse of the nitration of the aromatic ring with nitric acid | 127.4 | 121.2 |
| CC(=O)Nc1c[nH]c(-c2ccc(Cl)cc2)n1 + hydrogen chloride, Cl ⇌ CC(=O)Nc1c[nH]c(-c2ccccc2)n1 + chlorine, ClCl | reverse of the chlorination of the aromatic ring | 122.4 | 120.1 |
| ethane, CC + O=CNc1c[nH]c(-c2ccccc2)n1 ⇌ CC(=O)Nc1c[nH]c(-c2ccccc2)n1 + methane, C | reverse of the exchange of groups with methane | -37.0 | -36.1 |
| O=C(CCl)Nc1c[nH]c(-c2ccccc2)n1 + hydrogen chloride, Cl ⇌ CC(=O)Nc1c[nH]c(-c2ccccc2)n1 + chlorine, ClCl | reverse of the chlorination of a saturated carbon | 111.4 | 106.8 |
| CC(=O)Nc1c[nH]c(-c2cccc([N+](=O)[O-])c2)n1 + water, O ⇌ CC(=O)Nc1c[nH]c(-c2ccccc2)n1 + nitric acid, O[N+](=O)[O-] | reverse of the nitration of the aromatic ring with nitric acid | 127.7 | 121.0 |
| C#CCC1(O)CC=CCC1N(C)C ⇌ C#CCC(O)=CN(C)C + 1,3-butadiene, C=CC=C | reverse of the Diels-Alder reaction with 1,3-butadiene | 141.6 | 76.6 |
| C#CCC(O)C(Cl)N(C)C ⇌ C#CCC(O)=CN(C)C + hydrogen chloride, Cl | reverse of the addition of hydrogen chloride to the C=C bond | 57.9 | 11.4 |
| C#CC(Cl)C(O)=CN(C)C + hydrogen chloride, Cl ⇌ C#CCC(O)=CN(C)C + chlorine, ClCl | reverse of the chlorination of a saturated carbon | 97.5 | 95.5 |
| propyne, C#CC + CC(O)=CN(C)C ⇌ C#CCC(O)=CN(C)C + methane, C | reverse of the exchange of groups with methane | -2.1 | 3.4 |
| acetylene, C#C + CCC(O)=CN(C)C ⇌ C#CCC(O)=CN(C)C + methane, C | reverse of the exchange of groups with methane | -25.0 | -24.8 |
| C#CCC(O)CN(C)C ⇌ C#CCC(O)=CN(C)C + hydrogen, [H][H] | reverse of the hydrogenation of the C=C bond | 100.0 | 62.1 |
| C=CCC(O)=CN(C)C ⇌ C#CCC(O)=CN(C)C + hydrogen, [H][H] | reverse of the hydrogenation of the C#C bond to C=C | 169.5 | 133.1 |
| C#CCC(O)(Br)C(Br)N(C)C ⇌ C#CCC(O)=CN(C)C + bromine, BrBr | reverse of the addition of bromine to the C=C bond | 113.5 | 62.4 |
| CC(=O)NCNC(=O)OCCl + hydrogen bromide, Br ⇌ CC(=O)NCNC(=O)OCBr + hydrogen chloride, Cl | reverse of the exchange of bromine for chlorine | -6.4 | -5.4 |
| O=C(CCl)NCNC(=O)OCBr + hydrogen chloride, Cl ⇌ CC(=O)NCNC(=O)OCBr + chlorine, ClCl | reverse of the chlorination of a saturated carbon | 98.4 | 94.4 |
| acetic acid, CC(=O)O + NCNC(=O)OCBr ⇌ CC(=O)NCNC(=O)OCBr + water, O | reverse of the hydrolysis of the C(=O)-N bond | -24.9 | -17.2 |
| CC(=O)NCNC(=O)OCN + hydrogen bromide, Br ⇌ CC(=O)NCNC(=O)OCBr + ammonia, N | reverse of the exchange of bromine for amino | 7.6 | 7.4 |
| CC(=O)NCNC(=O)OC(Cl)Br + hydrogen chloride, Cl ⇌ CC(=O)NCNC(=O)OCBr + chlorine, ClCl | reverse of the chlorination of a saturated carbon | 102.5 | 99.8 |
| ethane, CC + O=CNCNC(=O)OCBr ⇌ CC(=O)NCNC(=O)OCBr + methane, C | reverse of the exchange of groups with methane | -50.4 | -47.0 |
| CC(=O)NCNC(=O)O + OCBr ⇌ CC(=O)NCNC(=O)OCBr + water, O | reverse of the hydrolysis of the C(=O)-O bond | -4.4 | 3.7 |
| OCC=COC(F)(F)F + hydrogen chloride, Cl ⇌ FC(F)(F)OC=CCCl + water, O | reverse of the exchange of chlorine for hydroxyl | -22.8 | -23.8 |
| C=COC(F)(F)F + chloroethane, CCCl ⇌ FC(F)(F)OC=CCCl + methane, C | reverse of the exchange of groups with methane | -10.4 | -1.1 |
| FC(F)(F)OC(Br)CCCl ⇌ FC(F)(F)OC=CCCl + hydrogen bromide, Br | reverse of the addition of hydrogen bromide to the C=C bond | 71.3 | 23.6 |
| FC(F)(F)OC(Cl)CCCl ⇌ FC(F)(F)OC=CCCl + hydrogen chloride, Cl | reverse of the addition of hydrogen chloride to the C=C bond | 67.1 | 19.6 |
| OC(CCl)COC(F)(F)F ⇌ FC(F)(F)OC=CCCl + water, O | reverse of the addition of water to the C=C bond | 52.7 | 2.8 |
| FC(F)(F)OC=CC(Cl)Cl + hydrogen chloride, Cl ⇌ FC(F)(F)OC=CCCl + chlorine, ClCl | reverse of the chlorination of a saturated carbon | 108.1 | 104.8 |
| FC(F)(F)OC1CC=CCC1CCl ⇌ FC(F)(F)OC=CCCl + 1,3-butadiene, C=CC=C | reverse of the Diels-Alder reaction with 1,3-butadiene | 184.7 | 119.9 |
| FC(F)(F)OCC(Cl)CCl ⇌ FC(F)(F)OC=CCCl + hydrogen chloride, Cl | reverse of the addition of hydrogen chloride to the C=C bond | 62.8 | 15.3 |
| CN=C(C=CCC(N)=O)CSC + water, O ⇌ CSCC(=O)C=CCC(N)=O + methylamine, CN | reverse of the imine formation with methylamine | -2.7 | -4.5 |
| NC(=O)CC=CC(=O)CSCCl + hydrogen chloride, Cl ⇌ CSCC(=O)C=CCC(N)=O + chlorine, ClCl | reverse of the chlorination of a saturated carbon | 112.0 | 107.5 |
| CSCC(=O)CCCC(N)=O ⇌ CSCC(=O)C=CCC(N)=O + hydrogen, [H][H] | reverse of the hydrogenation of the C=C bond | 116.8 | 81.5 |
| CSCC(=O)CC(Br)CC(N)=O ⇌ CSCC(=O)C=CCC(N)=O + hydrogen bromide, Br | reverse of the addition of hydrogen bromide to the C=C bond | 67.3 | 22.6 |
| CSC(Cl)C(=O)C=CCC(N)=O + hydrogen chloride, Cl ⇌ CSCC(=O)C=CCC(N)=O + chlorine, ClCl | reverse of the chlorination of a saturated carbon | 108.6 | 105.3 |
| C=CCC(N)=O + CSCC(C)=O ⇌ CSCC(=O)C=CCC(N)=O + methane, C | reverse of the exchange of groups with methane | -32.4 | -16.4 |
| CSCC(=O)C(Cl)CCC(N)=O ⇌ CSCC(=O)C=CCC(N)=O + hydrogen chloride, Cl | reverse of the addition of hydrogen chloride to the C=C bond | 45.1 | 3.3 |
| CSCC(=O)C(Br)CCC(N)=O ⇌ CSCC(=O)C=CCC(N)=O + hydrogen bromide, Br | reverse of the addition of hydrogen bromide to the C=C bond | 59.0 | 13.6 |